Bonds broken and formed (calculated, isolated molecules, 298.15 K, bond dissociation enthalpies in kJ/mol, ±2 kJ/mol)

CC(C)c1cccc(C(C)(C)C)c1Cl + [H][H] → Cl + CC(C)c1cccc(C(C)(C)C)c1: ΔH -81.4 kJ/mol
  broken: Cl-C in CC(C)c1cccc(C(C)(C)C)c1Cl 376.5, H-H in [H][H] 435.4
  formed: Cl-H in Cl 431.1, C-H in CC(C)c1cccc(C(C)(C)C)c1 462.2